# Proton affinities of COOc1ccccc1 (methylperoxybenzene) (calculated, isolated molecules, 298.15 K, ±0.5 kcal/mol)

ion formed,atom,proton affinity (kcal/mol)
CO[OH+]c1ccccc1,O,181.9